Enthalpies of homolysis, computed (gas phase, 298.15 K, from a machine-learned potential, ±2 kJ/mol):

**CC(=O)CSCN(C)C**

bond: radicals formed | enthalpy of homolysis (kJ/mol)
C-H: [CH2]C(=O)CSCN(C)C + [H] (hydrogen atom) | 401.9
C-H: [CH2]N(C)CSCC(C)=O + [H] (hydrogen atom) | 387.7
C-H: CC(=O)CS[CH]N(C)C + [H] (hydrogen atom) | 372.8
C-H: CC(=O)[CH]SCN(C)C + [H] (hydrogen atom) | 358.1
C-C: [CH3] (methyl radical) + CN(C)CSC[C]=O | 357.4
C-N: C[N]CSCC(C)=O + [CH3] (methyl radical) | 335.0
C-C: C[C]=O (acetyl radical) + [CH2]SCN(C)C | 319.8
C-N: [CH2]SCC(C)=O + C[N]C | 311.2
C-S: CC(=O)C[S] + [CH2]N(C)C | 287.5
C-S: [CH2]C(C)=O + CN(C)C[S] | 283.9

**COP(=O)(OC)OCCc1ccccc1**

O-P: CO[P](=O)OC + [O]CCc1ccccc1 | 479.3
O-P: C[O] (methoxy radical) + CO[P](=O)OCCc1ccccc1 | 475.3
C-H: COP(=O)(OC)OCCc1cc[c]cc1 + [H] (hydrogen atom) | 472.3
C-H: COP(=O)(OC)OCCc1[c]cccc1 + [H] (hydrogen atom) | 471.4
C-H: COP(=O)(OC)OCCc1c[c]ccc1 + [H] (hydrogen atom) | 471.0
C-C: [CH2]COP(=O)(OC)OC + [c]1ccccc1 (phenyl radical) | 442.5
C-H: [CH2]OP(=O)(OC)OCCc1ccccc1 + [H] (hydrogen atom) | 420.0
C-H: COP(=O)(OC)O[CH]Cc1ccccc1 + [H] (hydrogen atom) | 413.9
C-O: COP([O])(=O)OC + [CH2]Cc1ccccc1 | 395.0
C-O: [CH3] (methyl radical) + COP([O])(=O)OCCc1ccccc1 | 385.2
C-H: COP(=O)(OC)OC[CH]c1ccccc1 + [H] (hydrogen atom) | 380.6
C-C: [CH2]OP(=O)(OC)OC + [CH2]c1ccccc1 (benzyl radical) | 335.1

**C#CC1CCCC1 (ethynylcyclopentane)**

C-H: [C]#CC1CCCC1 + [H] (hydrogen atom) | 556.2
C-C: [C]#C + [CH]1CCCC1 | 508.8
C-H: C#CC1[CH]CCC1 + [H] (hydrogen atom) | 408.5
C-H: C#CC1C[CH]CC1 + [H] (hydrogen atom) | 402.5
C-H: C#C[C]1CCCC1 + [H] (hydrogen atom) | 353.7